# Conformers of C=C/C=C\O[C@@H](C=C)c1ccco1 (calculated, isolated molecules, atoms numbered as in the SMILES, hydrogens last, from a machine-learned potential, ±0.4 kJ/mol)

conformer: shape | relative energy (kJ/mol)
1: C1-C2-C3-C4 -180°; C3-C4-O5-C6 -167°; C4-O5-C6-C7 174°; O5-C6-C7-C8 -121°; O5-C6-C9-C10 115° | 0.0
2: C1-C2-C3-C4 -179°; C3-C4-O5-C6 -169°; C4-O5-C6-C7 80°; O5-C6-C7-C8 1°; O5-C6-C9-C10 -1° | 0.6
3: C1-C2-C3-C4 -179°; C3-C4-O5-C6 -172°; C4-O5-C6-C7 78°; O5-C6-C7-C8 5°; O5-C6-C9-C10 105° | 0.9
4: C1-C2-C3-C4 -179°; C3-C4-O5-C6 -180°; C4-O5-C6-C7 -57°; O5-C6-C7-C8 141°; O5-C6-C9-C10 111° | 2.8